## Proton affinities (calculated, isolated molecules, 298.15 K, from a machine-learned potential, ±0.4 kcal/mol)

### CC(O)F

| ion formed | atom | proton affinity (kcal/mol) |
| --- | --- | --- |
| CC([OH2+])F | O | 174.4 |

### CC(O)N(C)C

| ion formed | atom | proton affinity (kcal/mol) |
| --- | --- | --- |
| CC(O)[NH+](C)C | N | 226.6 |

### CC(O)OC(F)(F)F

| ion formed | atom | proton affinity (kcal/mol) |
| --- | --- | --- |
| CC([OH2+])OC(F)(F)F | O | 176.8 |